**Calculated isomers (isolated molecules, 298.15 K)**

C15H24N4OS2 (±1.3 kJ/mol):

isomer: ΔH relative to the lowest isomer listed (kJ/mol)
- N[C@]12CCCS[C@H]1[C@H](Sc1ccnnc1CCO)CCCN2: 3.0
- N[C@]12CCCS[C@H]1[C@@H](Sc1ccnnc1CCO)CCCN2: 7.7
- N[C@]12CCCS[C@@H]1[C@H](Sc1ccnnc1CCO)CCCN2: 12.3
- N[C@]12CCCS[C@@H]1[C@@H](Sc1ccnnc1CCO)CCCN2: 0.0

C3H8Si (±0.6 kJ/mol):

- C/C=C/[SiH3]: 0.0
- C/C=C\[SiH3]: 6.7

C10H10N2O4 (±1.1 kJ/mol):

- CC(=O)c1ccc(/C=N\O)c(C(=O)O)c1N: 9.0
- CC(=O)c1ccc(/C=N/O)c(C(=O)O)c1N: 0.0